Computed conformers (isolated molecules, atoms numbered as in the SMILES, hydrogens last, ±0.004 eV)

NC(=O)CC(=O)[C@@H](O)OC(F)(F)F

{"conformer": "1", "shape": "H14-N1-C2-O3 -8°; N1-C2-C4-C5 -43°; C2-C4-C5-O6 39°; C4-C5-C7-O8 176°; C5-C7-O8-H19 19°; hydrogen bond N1-H···O6 2.08 Å; hydrogen bond O8-H···O6 2.07 Å", "delta_e_ev": 0.000}
{"conformer": "2", "shape": "H14-N1-C2-O3 179°; N1-C2-C4-C5 175°; C2-C4-C5-O6 118°; C4-C5-C7-O8 176°; C5-C7-O8-H19 17°; hydrogen bond O8-H···O6 2.05 Å", "delta_e_ev": 0.008}
{"conformer": "3", "shape": "H14-N1-C2-O3 1°; N1-C2-C4-C5 -158°; C2-C4-C5-O6 107°; C4-C5-C7-O8 172°; C5-C7-O8-H19 20°; hydrogen bond O8-H···O6 2.07 Å", "delta_e_ev": 0.008}
{"conformer": "4", "shape": "H14-N1-C2-O3 173°; N1-C2-C4-C5 161°; C2-C4-C5-O6 129°; C4-C5-C7-O8 -178°; C5-C7-O8-H19 15°; hydrogen bond O8-H···O6 2.04 Å", "delta_e_ev": 0.009}
{"conformer": "5", "shape": "H14-N1-C2-O3 171°; N1-C2-C4-C5 29°; C2-C4-C5-O6 -28°; C4-C5-C7-O8 166°; C5-C7-O8-H19 25°; hydrogen bond N1-H···O6 2.02 Å; hydrogen bond O8-H···O6 2.09 Å", "delta_e_ev": 0.014}

19
NC(=O)CC(=O)[C@@H](O)OC(F)(F)F conformer 1, 0.000 eV
N -2.305 1.298 1.936
C -1.737 1.759 0.798
O -1.859 2.896 0.391
C -0.972 0.730 -0.030
C -0.080 -0.216 0.720
O -0.342 -0.712 1.793
C 1.229 -0.626 0.034
O 1.993 -1.415 0.839
O 0.764 -1.322 -1.139
C 1.543 -1.198 -2.232
F 1.563 0.063 -2.682
F 1.048 -1.969 -3.178
F 2.805 -1.545 -2.004
H -2.750 1.978 2.527
H -1.997 0.425 2.328
H -0.411 1.269 -0.789
H -1.705 0.111 -0.555
H 1.802 0.246 -0.279
H 1.409 -1.774 1.522

19
NC(=O)CC(=O)[C@@H](O)OC(F)(F)F conformer 2, 0.008 eV
N -1.169 2.549 1.123
C -0.336 1.885 0.289
O -0.332 2.050 -0.915
C 0.620 0.922 0.974
C 1.414 0.148 -0.046
O 2.615 0.211 -0.133
C 0.657 -0.820 -0.963
O 1.489 -1.385 -1.879
O 0.141 -1.807 -0.030
C -1.095 -2.254 -0.301
F -2.017 -1.289 -0.147
F -1.379 -3.228 0.545
F -1.222 -2.710 -1.542
H -1.166 2.394 2.112
H -1.808 3.215 0.729
H 0.059 0.223 1.597
H 1.314 1.475 1.604
H -0.176 -0.329 -1.458
H 2.392 -1.250 -1.559

19
NC(=O)CC(=O)[C@@H](O)OC(F)(F)F conformer 3, 0.008 eV
N 3.224 0.216 0.470
C 2.016 -0.210 0.034
O 1.829 -0.637 -1.088
C 0.892 -0.094 1.052
C -0.227 -1.036 0.695
O -0.451 -2.051 1.308
C -1.148 -0.656 -0.469
O -2.000 -1.671 -0.779
O -1.854 0.497 0.059
C -2.128 1.462 -0.834
F -2.784 1.011 -1.899
F -1.012 2.052 -1.287
F -2.863 2.382 -0.236
H 3.997 0.186 -0.169
H 3.366 0.551 1.402
H 1.238 -0.330 2.056
H 0.524 0.934 1.033
H -0.577 -0.358 -1.344
H -2.042 -2.249 -0.005

19
NC(=O)CC(=O)[C@@H](O)OC(F)(F)F conformer 4, 0.009 eV
N -0.835 -1.038 2.534
C -0.424 -1.313 1.275
O 0.582 -1.950 1.028
C -1.341 -0.817 0.171
C -0.626 -0.754 -1.154
O -1.062 -1.257 -2.160
C 0.666 0.069 -1.244
O 1.166 0.062 -2.511
O 0.233 1.391 -0.838
C 1.150 2.117 -0.175
F 2.298 2.228 -0.833
F 0.653 3.324 0.027
F 1.437 1.581 1.020
H -1.606 -0.426 2.717
H -0.255 -1.337 3.297
H -1.727 0.177 0.401
H -2.182 -1.501 0.070
H 1.412 -0.289 -0.538
H 0.462 -0.266 -3.088

NC(=O)CC(=O)CO

{"conformer": "1", "shape": "H9-N1-C2-O3 -168°; N1-C2-C4-C5 -43°; C2-C4-C5-O6 46°; C4-C5-C7-O8 -176°; C5-C7-O8-H15 -4°; hydrogen bond N1-H···O6 2.06 Å; hydrogen bond O8-H···O6 2.05 Å", "delta_e_ev": 0.000}
{"conformer": "2", "shape": "H9-N1-C2-O3 175°; N1-C2-C4-C5 117°; C2-C4-C5-O6 -107°; C4-C5-C7-O8 10°; C5-C7-O8-H15 -65°; hydrogen bond O8-H···O3 1.90 Å", "delta_e_ev": 0.001}

15
NC(=O)CC(=O)CO conformer 1, 0.000 eV
N 2.158 -0.897 -0.527
C 0.954 -1.339 -0.956
O 0.756 -2.456 -1.390
C -0.171 -0.308 -0.939
C -0.253 0.581 0.274
O 0.712 1.132 0.767
C -1.618 0.794 0.874
O -1.589 1.703 1.930
H 2.216 -0.030 -0.020
H 2.898 -1.572 -0.462
H -0.021 0.351 -1.798
H -1.104 -0.845 -1.093
H -2.291 1.138 0.081
H -1.988 -0.186 1.201
H -0.660 1.935 2.058

15
NC(=O)CC(=O)CO conformer 2, 0.001 eV
N 0.605 0.434 -2.356
C 0.710 0.347 -1.014
O 1.713 -0.089 -0.467
C -0.500 0.808 -0.227
C -1.072 -0.368 0.555
O -2.103 -0.899 0.218
C -0.283 -0.870 1.755
O 0.785 -0.047 2.138
H -0.248 0.716 -2.797
H 1.361 0.084 -2.917
H -0.162 1.572 0.471
H -1.285 1.197 -0.870
H -0.979 -0.936 2.589
H 0.039 -1.888 1.515
H 1.420 -0.060 1.406

N[C@@H](O)C(=O)CC(F)F

{"conformer": "1", "shape": "H10-N1-C2-O3 -49°; N1-C2-O3-H13 126°; N1-C2-C4-O5 -128°; C2-C4-C6-C7 152°; C4-C6-C7-F8 173°; hydrogen bond O3-H···O5 2.01 Å", "delta_e_ev": 0.000}
{"conformer": "2", "shape": "H10-N1-C2-O3 -52°; N1-C2-O3-H13 125°; N1-C2-C4-O5 -129°; C2-C4-C6-C7 39°; C4-C6-C7-F8 57°; hydrogen bond O3-H···O5 1.99 Å", "delta_e_ev": 0.021}
{"conformer": "3", "shape": "H10-N1-C2-O3 69°; N1-C2-O3-H13 116°; N1-C2-C4-O5 -120°; C2-C4-C6-C7 73°; C4-C6-C7-F8 -69°; hydrogen bond O3-H···O5 2.00 Å", "delta_e_ev": 0.075}
{"conformer": "4", "shape": "H10-N1-C2-O3 -142°; N1-C2-O3-H13 24°; N1-C2-C4-O5 19°; C2-C4-C6-C7 -156°; C4-C6-C7-F8 70°; hydrogen bond N1-H···O5 2.17 Å", "delta_e_ev": 0.083}
{"conformer": "5", "shape": "H10-N1-C2-O3 -138°; N1-C2-O3-H13 22°; N1-C2-C4-O5 17°; C2-C4-C6-C7 -42°; C4-C6-C7-F8 -174°; hydrogen bond N1-H···O5 2.15 Å", "delta_e_ev": 0.096}

16
N[C@@H](O)C(=O)CC(F)F conformer 1, 0.000 eV
N -2.141 0.257 -0.183
C -1.075 -0.175 -1.048
O -1.163 0.308 -2.359
C 0.257 0.243 -0.434
O 1.063 0.857 -1.098
C 0.506 -0.120 1.007
C 1.974 -0.284 1.291
F 2.161 -0.460 2.624
F 2.431 -1.406 0.672
H -2.252 1.261 -0.261
H -3.012 -0.159 -0.479
H -1.090 -1.271 -1.057
H -0.320 0.743 -2.546
H 0.105 0.682 1.628
H -0.027 -1.029 1.280
H 2.583 0.553 0.961

16
N[C@@H](O)C(=O)CC(F)F conformer 2, 0.021 eV
N -0.881 0.266 -1.507
C 0.336 0.777 -0.924
O 0.699 2.050 -1.374
C 0.181 0.795 0.598
O 0.431 1.810 1.208
C -0.324 -0.442 1.300
C 0.206 -1.738 0.745
F 1.569 -1.733 0.792
F -0.217 -2.761 1.529
H -1.619 0.952 -1.403
H -0.748 0.133 -2.500
H 1.133 0.065 -1.163
H 0.802 2.598 -0.583
H -0.061 -0.372 2.354
H -1.410 -0.460 1.208
H -0.098 -1.941 -0.278

16
N[C@@H](O)C(=O)CC(F)F conformer 3, 0.075 eV
N -1.046 1.620 -0.520
C 0.160 0.908 -0.874
O 1.154 1.706 -1.454
C 0.709 0.256 0.397
O 1.813 0.554 0.794
C -0.164 -0.722 1.151
C -0.306 -2.051 0.447
F -1.043 -1.925 -0.689
F 0.912 -2.521 0.075
H -1.525 1.911 -1.361
H -0.799 2.463 -0.016
H -0.122 0.116 -1.569
H 1.906 1.688 -0.847
H 0.295 -0.897 2.121
H -1.160 -0.302 1.276
H -0.783 -2.805 1.070

16
N[C@@H](O)C(=O)CC(F)F conformer 4, 0.083 eV
N -0.490 1.494 -2.019
C -0.148 1.290 -0.646
O -1.156 1.791 0.213
C 0.055 -0.204 -0.383
O 0.262 -0.982 -1.286
C -0.029 -0.642 1.059
C 0.715 -1.928 1.294
F 2.052 -1.703 1.186
F 0.484 -2.357 2.562
H -0.192 0.701 -2.573
H -0.095 2.341 -2.394
H 0.776 1.791 -0.336
H -1.958 1.784 -0.318
H -1.082 -0.780 1.309
H 0.354 0.129 1.726
H 0.453 -2.725 0.604

N[C@@H](O)C(=O)CCF

{"conformer": "1", "shape": "H9-N1-C2-O3 68°; N1-C2-O3-H12 123°; N1-C2-C4-O5 -125°; C2-C4-C6-C7 144°; C4-C6-C7-F8 -68°; hydrogen bond O3-H···O5 2.00 Å", "delta_e_ev": 0.000}
{"conformer": "2", "shape": "H9-N1-C2-O3 64°; N1-C2-O3-H12 123°; N1-C2-C4-O5 -126°; C2-C4-C6-C7 42°; C4-C6-C7-F8 57°; hydrogen bond O3-H···O5 1.98 Å", "delta_e_ev": 0.011}
{"conformer": "3", "shape": "H9-N1-C2-O3 66°; N1-C2-O3-H12 127°; N1-C2-C4-O5 -129°; C2-C4-C6-C7 171°; C4-C6-C7-F8 -180°; hydrogen bond O3-H···O5 1.99 Å", "delta_e_ev": 0.012}
{"conformer": "4", "shape": "H9-N1-C2-O3 63°; N1-C2-O3-H12 125°; N1-C2-C4-O5 -130°; C2-C4-C6-C7 47°; C4-C6-C7-F8 178°; hydrogen bond O3-H···O5 1.98 Å", "delta_e_ev": 0.075}
{"conformer": "5", "shape": "H9-N1-C2-O3 -145°; N1-C2-O3-H12 26°; N1-C2-C4-O5 22°; C2-C4-C6-C7 -174°; C4-C6-C7-F8 -180°; hydrogen bond N1-H···O5 2.16 Å", "delta_e_ev": 0.100}

16
N[C@@H](O)C(=O)CCF conformer 1, 0.000 eV
N -1.813 -0.248 -1.169
C -0.780 0.745 -1.006
O -1.243 2.066 -1.010
C -0.036 0.461 0.296
O 0.067 1.334 1.130
C 0.532 -0.922 0.499
C 1.849 -0.879 1.231
F 2.800 -0.293 0.405
H -2.201 -0.185 -2.100
H -2.568 -0.055 -0.522
H -0.063 0.603 -1.822
H -0.953 2.452 -0.171
H 0.631 -1.436 -0.455
H -0.196 -1.487 1.086
H 1.779 -0.275 2.133
H 2.197 -1.881 1.475

16
N[C@@H](O)C(=O)CCF conformer 2, 0.011 eV
N -1.038 1.075 0.984
C -0.958 -0.334 0.680
O -2.174 -1.018 0.802
C -0.420 -0.498 -0.743
O -1.047 -1.163 -1.538
C 0.858 0.206 -1.127
C 1.930 0.151 -0.065
F 2.204 -1.177 0.243
H -1.285 1.193 1.957
H -1.788 1.491 0.444
H -0.228 -0.776 1.365
H -2.340 -1.424 -0.061
H 0.614 1.256 -1.304
H 1.207 -0.231 -2.060
H 2.852 0.602 -0.426
H 1.614 0.648 0.848

16
N[C@@H](O)C(=O)CCF conformer 3, 0.012 eV
N 0.471 -0.674 1.995
C -0.502 0.230 1.440
O -0.635 1.434 2.146
C -0.148 0.530 -0.018
O -0.094 1.683 -0.392
C 0.099 -0.632 -0.935
C 0.213 -0.195 -2.376
F 0.429 -1.318 -3.163
H 0.157 -0.995 2.900
H 1.342 -0.180 2.144
H -1.462 -0.298 1.432
H -0.522 2.141 1.496
H -0.705 -1.360 -0.813
H 1.008 -1.139 -0.610
H -0.699 0.287 -2.722
H 1.048 0.485 -2.522

16
N[C@@H](O)C(=O)CCF conformer 4, 0.075 eV
N -0.251 1.103 1.396
C -0.545 -0.274 1.097
O -1.624 -0.806 1.814
C -0.806 -0.418 -0.405
O -1.808 -0.991 -0.773
C 0.185 0.175 -1.371
C 1.627 -0.154 -1.040
F 2.438 0.398 -2.017
H 0.024 1.188 2.365
H -1.087 1.663 1.280
H 0.358 -0.851 1.329
H -2.238 -1.156 1.153
H -0.065 -0.178 -2.369
H 0.070 1.260 -1.341
H 1.921 0.272 -0.083
H 1.802 -1.230 -1.037

N[C@@H](O)C(=O)CCO

{"conformer": "1", "shape": "H9-N1-C2-O3 64°; N1-C2-O3-H12 125°; N1-C2-C4-O5 -128°; C2-C4-C6-C7 170°; C4-C6-C7-O8 65°; hydrogen bond O3-H···O5 1.99 Å; hydrogen bond O8-H···O5 2.18 Å", "delta_e_ev": 0.000}
{"conformer": "2", "shape": "H9-N1-C2-O3 178°; N1-C2-O3-H12 56°; N1-C2-C4-O5 76°; C2-C4-C6-C7 72°; C4-C6-C7-O8 -62°; hydrogen bond O3-H···O8 1.98 Å; hydrogen bond O8-H···N1 1.99 Å", "delta_e_ev": 0.024}
{"conformer": "3", "shape": "H9-N1-C2-O3 -49°; N1-C2-O3-H12 116°; N1-C2-C4-O5 -119°; C2-C4-C6-C7 111°; C4-C6-C7-O8 -63°; hydrogen bond O3-H···O5 2.00 Å", "delta_e_ev": 0.073}
{"conformer": "4", "shape": "H9-N1-C2-O3 -52°; N1-C2-O3-H12 127°; N1-C2-C4-O5 -129°; C2-C4-C6-C7 48°; C4-C6-C7-O8 52°; hydrogen bond O3-H···O5 1.98 Å", "delta_e_ev": 0.081}

17
N[C@@H](O)C(=O)CCO conformer 1, 0.000 eV
N -1.341 1.218 1.402
C -0.574 1.556 0.232
O 0.236 2.691 0.379
C 0.287 0.356 -0.169
O 1.478 0.521 -0.347
C -0.382 -0.977 -0.333
C 0.530 -2.010 -0.970
O 1.632 -2.330 -0.145
H -1.999 1.959 1.600
H -0.726 1.149 2.204
H -1.287 1.724 -0.581
H 1.135 2.411 0.156
H -0.708 -1.307 0.655
H -1.296 -0.837 -0.916
H -0.021 -2.935 -1.122
H 0.867 -1.655 -1.948
H 2.170 -1.536 -0.096

17
N[C@@H](O)C(=O)CCO conformer 2, 0.024 eV
N -1.631 -0.657 -0.674
C -1.261 0.680 -0.197
O -1.365 0.739 1.191
C 0.153 0.922 -0.748
O 0.273 1.191 -1.923
C 1.330 0.711 0.168
C 1.562 -0.782 0.431
O 0.470 -1.404 1.088
H -1.581 -0.680 -1.686
H -2.589 -0.847 -0.406
H -1.903 1.470 -0.589
H -0.805 0.034 1.550
H 1.160 1.219 1.117
H 2.209 1.131 -0.319
H 2.424 -0.894 1.084
H 1.783 -1.289 -0.511
H -0.229 -1.545 0.426

17
N[C@@H](O)C(=O)CCO conformer 3, 0.073 eV
N -0.409 -1.463 1.757
C 0.232 -1.370 0.467
O 0.311 -2.584 -0.230
C -0.532 -0.346 -0.366
O -1.057 -0.688 -1.405
C -0.582 1.079 0.122
C 0.239 1.949 -0.809
O 1.581 1.485 -0.718
H -1.284 -1.964 1.661
H 0.170 -2.001 2.386
H 1.237 -0.972 0.625
H -0.221 -2.464 -1.029
H -0.202 1.147 1.138
H -1.621 1.410 0.107
H -0.139 1.849 -1.828
H 0.166 2.995 -0.504
H 2.110 1.940 -1.375

17
N[C@@H](O)C(=O)CCO conformer 4, 0.081 eV
N 0.697 0.240 1.830
C 0.720 -0.779 0.810
O 0.966 -2.070 1.300
C -0.611 -0.766 0.056
O -1.217 -1.806 -0.089
C -1.128 0.545 -0.474
C -0.069 1.328 -1.235
O 0.561 0.540 -2.233
H 0.065 -0.042 2.570
H 1.614 0.315 2.249
H 1.499 -0.507 0.092
H 0.245 -2.622 0.968
H -1.465 1.146 0.373
H -1.987 0.324 -1.107
H -0.517 2.226 -1.666
H 0.722 1.641 -0.558
H -0.095 0.288 -2.885

N[C@@H](O)C(=O)C[SiH3]

{"conformer": "1", "shape": "H8-N1-C2-O3 63°; N1-C2-O3-H11 116°; N1-C2-C4-O5 -119°; C2-C4-C6-Si7 89°; hydrogen bond O3-H···O5 1.97 Å", "delta_e_ev": 0.000}
{"conformer": "2", "shape": "H8-N1-C2-O3 64°; N1-C2-O3-H11 121°; N1-C2-C4-O5 -124°; C2-C4-C6-Si7 165°; hydrogen bond O3-H···O5 1.98 Å", "delta_e_ev": 0.063}
{"conformer": "3", "shape": "H8-N1-C2-O3 89°; N1-C2-O3-H11 31°; N1-C2-C4-O5 26°; C2-C4-C6-Si7 100°; hydrogen bond N1-H···O5 2.16 Å", "delta_e_ev": 0.089}

16
N[C@@H](O)C(=O)C[SiH3] conformer 1, 0.000 eV
N -1.548 -1.372 0.678
C -0.838 -0.171 1.047
O -0.786 0.077 2.424
C 0.589 -0.260 0.493
O 1.523 -0.231 1.270
C 0.757 -0.346 -0.985
Si 0.878 1.370 -1.760
H -2.517 -1.286 0.953
H -1.168 -2.159 1.191
H -1.344 0.664 0.554
H 0.150 0.023 2.666
H 1.683 -0.875 -1.210
H -0.090 -0.869 -1.428
H 2.054 2.075 -1.225
H -0.341 2.140 -1.446
H 1.000 1.220 -3.221

16
N[C@@H](O)C(=O)C[SiH3] conformer 2, 0.063 eV
N 0.243 1.276 1.880
C 0.344 -0.130 1.580
O -0.283 -0.965 2.514
C -0.238 -0.386 0.188
O -1.128 -1.203 0.064
C 0.318 0.384 -0.972
Si -0.186 -0.361 -2.624
H 0.734 1.470 2.742
H -0.728 1.516 2.037
H 1.411 -0.373 1.538
H -0.943 -1.471 2.019
H -0.042 1.413 -0.890
H 1.403 0.462 -0.871
H -1.640 -0.258 -2.821
H 0.238 -1.770 -2.689
H 0.497 0.396 -3.693

16
N[C@@H](O)C(=O)C[SiH3] conformer 3, 0.089 eV
N -0.474 2.283 -0.647
C -0.359 1.338 0.424
O -1.576 0.648 0.621
C 0.795 0.371 0.117
O 1.713 0.724 -0.593
C 0.725 -0.988 0.734
Si 0.089 -2.258 -0.506
H -0.791 3.185 -0.326
H 0.420 2.381 -1.110
H -0.127 1.787 1.397
H -1.987 0.604 -0.248
H 1.731 -1.293 1.020
H 0.063 -0.996 1.597
H 1.064 -2.401 -1.600
H -0.078 -3.550 0.185
H -1.207 -1.831 -1.065